Computed enthalpies of isomers (isolated molecules, 298.15 K):

C4H3NO4 (±0.4 kcal/mol)

isomer,relative enthalpy (kcal/mol)
O=[N+]([O-])c1cocc1O,81.2
O=C(O)c1cc(O)on1,20.7
O=C(O)c1cc(O)no1,20.6
N#COC(=O)CC(=O)O,4.7
O=C(O)c1nc(O)co1,0.0

C11H11NO2 (±0.2 kcal/mol)

isomer,relative enthalpy (kcal/mol)
O=C(O)C/C=C\C=C/c1ccncc1,3.8
O=C(O)C/C=C/C=C\c1ccncc1,2.4
O=C(O)C/C=C\C=C\c1ccncc1,1.3
O=C(O)C/C=C/C=C/c1ccncc1,0.0

C6H3FS (±0.4 kcal/mol)

isomer,relative enthalpy (kcal/mol)
C#Cc1ccc(F)s1,3.1
C#Cc1cscc1F,0.0

C6H9BrO (±0.18 kcal/mol)

isomer,relative enthalpy (kcal/mol)
C=C(Br)CO/C=C/C,0.0
C=C(Br)CO/C=C\C,0.0

C15H21NOS2 (±0.3 kcal/mol)

isomer,relative enthalpy (kcal/mol)
O[C@H](c1ccccc1)[C@H]1NC[C@@H]2CCCS[C@@H]2CS1,2.9
O[C@H](c1ccccc1)[C@@H]1NC[C@H]2CCCS[C@H]2CS1,2.9
O[C@H](c1ccccc1)[C@H]1NC[C@H]2CCCS[C@@H]2CS1,1.7
O[C@H](c1ccccc1)[C@H]1NC[C@@H]2CCCS[C@H]2CS1,0.0

C10H14O3 (±0.2 kcal/mol)

isomer,relative enthalpy (kcal/mol)
O=C(O)C/C=C/C=C\C=C/CCO,3.2
O=C(O)C/C=C/C=C\C=C\CCO,2.0
O=C(O)C/C=C/C=C/C=C/CCO,0.5
O=C(O)C/C=C/C=C/C=C\CCO,0.0

C6H6N2O3 (±0.2 kcal/mol)

isomer,relative enthalpy (kcal/mol)
N#C[C@H]1C(=O)N[C@@H]1CC(=O)O,0.6
N#C[C@H]1C(=O)N[C@H]1CC(=O)O,0.0

C14H20N2O2 (±0.8 kcal/mol)

isomer,relative enthalpy (kcal/mol)
CO[C@H]1CC[C@@H]2CCO[C@@]21CCc1ccnnc1,53.1
C=CNc1c(OC)ccc(N)c1C(C)(C)CC=O,51.3
O=C(Cc1ccon1)[C@]12CCCC[C@H]1CCCN2,43.3
O=C(N[C@H]1CCN1)[C@@H]1CCCCc2occc2C1,37.4
CC(C)(C)N(C(=O)c1ccccn1)[C@H]1CCCO1,23.0
O=C(O)[C@H]1CCCC[C@@H]1C[C@H]1CCc2c[nH]nc21,8.5
C[C@H](O[C@@H]1CCCC[C@@H]1C(N)=O)c1ccccn1,0.0